# Computed proton affinities (isolated molecules, 298.15 K, machine-learned potential, ±0.02 eV)

## C=CC=C(C=O)C(N)=O

ion formed	atom	proton affinity (eV)
C=CC=C(C=O)C(N)=[OH+]	O	9.211

## C=CC=C(C=O)C1CC1

ion formed	atom	proton affinity (eV)
C=CC=C(C=[OH+])C1CC1	O	8.940

## C=CC=C(C=O)C=O

ion formed	atom	proton affinity (eV)
C=CC=C(C=O)C=[OH+]	O	8.915

## C=CC=C(C=O)CC

ion formed	atom	proton affinity (eV)
C=CC=C(C=[OH+])CC	O	8.883